**Computed conformers (gas phase, atoms numbered as in the SMILES, hydrogens last, from a machine-learned potential, ±0.4 kJ/mol)**

**C=C/C=C(\CC(=O)O)C(=O)OC(F)(F)F**

conformer  shape                                                                                                                        ΔE (kJ/mol)
1          C1-C2-C3-C4 -180°; C3-C4-C5-C6 -106°; C4-C5-C6-O7 8°; C5-C6-O8-H22 180°; C3-C4-C9-O10 -176°                                  0.0
2          C1-C2-C3-C4 -180°; C3-C4-C5-C6 110°; C4-C5-C6-O7 -3°; C5-C6-O8-H22 180°; C3-C4-C9-O10 -6°                                    2.4
3          C1-C2-C3-C4 180°; C3-C4-C5-C6 112°; C4-C5-C6-O7 165°; C5-C6-O8-H22 180°; C3-C4-C9-O10 179°                                   4.1
4          C1-C2-C3-C4 178°; C3-C4-C5-C6 92°; C4-C5-C6-O7 -108°; C5-C6-O8-H22 -2°; C3-C4-C9-O10 -166°; hydrogen bond O8-H···O10 1.95 Å  4.8
5          C1-C2-C3-C4 180°; C3-C4-C5-C6 79°; C4-C5-C6-O7 -114°; C5-C6-O8-H22 -178°; C3-C4-C9-O10 -3°                                   5.5

**C=C/C=C(/CC(=O)O)C(=O)c1cccs1**

conformer  shape                                                                                                                         ΔE (kJ/mol)
1          C1-C2-C3-C4 -180°; C3-C4-C5-C6 83°; C4-C5-C6-O7 -124°; C5-C6-O8-H22 -2°; C3-C4-C9-O10 -130°; hydrogen bond O8-H···O10 1.76 Å  0.0
2          C1-C2-C3-C4 179°; C3-C4-C5-C6 118°; C4-C5-C6-O7 0°; C5-C6-O8-H22 -180°; C3-C4-C9-O10 127°                                     0.6
3          C1-C2-C3-C4 -180°; C3-C4-C5-C6 124°; C4-C5-C6-O7 1°; C5-C6-O8-H22 -179°; C3-C4-C9-O10 126°                                    4.7
4          C1-C2-C3-C4 179°; C3-C4-C5-C6 108°; C4-C5-C6-O7 -142°; C5-C6-O8-H22 178°; C3-C4-C9-O10 126°                                   5.3

**C=C/C=C(\CC(=O)O)C(=O)c1cccs1**

conformer  shape                                                                                                                      ΔE (kJ/mol)
1          C1-C2-C3-C4 179°; C3-C4-C5-C6 -81°; C4-C5-C6-O7 115°; C5-C6-O8-H22 3°; C3-C4-C9-O10 142°; hydrogen bond O8-H···O10 1.81 Å  0.0
2          C1-C2-C3-C4 179°; C3-C4-C5-C6 113°; C4-C5-C6-O7 1°; C5-C6-O8-H22 -179°; C3-C4-C9-O10 144°                                  3.4
3          C1-C2-C3-C4 178°; C3-C4-C5-C6 119°; C4-C5-C6-O7 1°; C5-C6-O8-H22 -179°; C3-C4-C9-O10 142°                                  7.3

**C=C/C=C(/CC(C)=O)C(=O)CCO**

conformer  shape                                                                                                                           ΔE (kJ/mol)
1          C1-C2-C3-C4 178°; C3-C4-C5-C6 128°; C4-C5-C6-C7 174°; C3-C4-C9-O10 145°; C4-C9-C11-C12 -123°; hydrogen bond O13-H···O8 1.94 Å   0.0
2          C1-C2-C3-C4 179°; C3-C4-C5-C6 123°; C4-C5-C6-C7 164°; C3-C4-C9-O10 152°; C4-C9-C11-C12 -49°; hydrogen bond O13-H···O8 1.93 Å    0.8
3          C1-C2-C3-C4 178°; C3-C4-C5-C6 126°; C4-C5-C6-C7 177°; C3-C4-C9-O10 133°; C4-C9-C11-C12 144°                                     6.0
4          C1-C2-C3-C4 -180°; C3-C4-C5-C6 -124°; C4-C5-C6-C7 -174°; C3-C4-C9-O10 -142°; C4-C9-C11-C12 135°                                 11.6
5          C1-C2-C3-C4 -45°; C3-C4-C5-C6 123°; C4-C5-C6-C7 175°; C3-C4-C9-O10 139°; C4-C9-C11-C12 -138°; hydrogen bond O13-H···O10 2.06 Å  11.7

**C=C/C=C(\CC(C)=O)C(=O)CO**

conformer  shape                                                                                                                           ΔE (kJ/mol)
1          C1-C2-C3-C4 180°; C3-C4-C5-C6 106°; C4-C5-C6-C7 155°; C3-C4-C9-O10 -179°; C4-C9-C11-O12 178°; hydrogen bond O12-H···O10 1.98 Å  0.0
2          C1-C2-C3-C4 179°; C3-C4-C5-C6 111°; C4-C5-C6-C7 151°; C3-C4-C9-O10 180°; C4-C9-C11-O12 179°; hydrogen bond O12-H···O10 1.98 Å   0.0
3          C1-C2-C3-C4 -179°; C3-C4-C5-C6 114°; C4-C5-C6-C7 177°; C3-C4-C9-O10 146°; C4-C9-C11-O12 -36°; hydrogen bond O12-H···O8 2.24 Å   12.0
4          C1-C2-C3-C4 48°; C3-C4-C5-C6 119°; C4-C5-C6-C7 150°; C3-C4-C9-O10 175°; C4-C9-C11-O12 178°; hydrogen bond O12-H···O10 1.98 Å    15.2
5          C1-C2-C3-C4 180°; C3-C4-C5-C6 76°; C4-C5-C6-C7 67°; C3-C4-C9-O10 -175°; C4-C9-C11-O12 -67°                                      17.2

**C=C/C=C(/CC(C)=O)C(=O)O**

conformer  shape                                                                                                                       ΔE (kJ/mol)
1          C1-C2-C3-C4 -180°; C3-C4-C5-C6 114°; C4-C5-C6-C7 165°; C3-C4-C9-O10 -8°; C4-C9-O11-H21 179°                                 0.0
2          C1-C2-C3-C4 180°; C3-C4-C5-C6 -113°; C4-C5-C6-C7 33°; C3-C4-C9-O10 -5°; C4-C9-O11-H21 -180°                                 3.1
3          C1-C2-C3-C4 178°; C3-C4-C5-C6 100°; C4-C5-C6-C7 -146°; C3-C4-C9-O10 45°; C4-C9-O11-H21 9°; hydrogen bond O11-H···O8 1.74 Å  4.9
4          C1-C2-C3-C4 -180°; C3-C4-C5-C6 -79°; C4-C5-C6-C7 -73°; C3-C4-C9-O10 -2°; C4-C9-O11-H21 180°                                 5.2